## Geometry and vibrations of C[C@@]12S[C@@H]([C@@H](c3cncnn3)C(F)(F)F)N[C@@H]1OS[C@@H]2C(N)=O, C11H12F3N5O2S2, calculated (isolated molecules, Å, at the energy minimum)

Frequencies (harmonic, cm-1): 21, 30, 52, 53, 62, 76, 83, 91, 129, 143, 193, 210, 216, 249, 256, 262, 274, 297, 305, 327, 339, 386, 388, 399, 425, 450, 466, 508, 529, 536, 543, 569, 602, 634, 638, 650, 670, 701, 720, 755, 775, 792, 808, 816, 838, 857, 903, 914, 937, 942, 966, 988, 1002, 1010, 1051, 1080, 1095, 1109, 1112, 1126, 1149, 1160, 1174, 1201, 1215, 1228, 1231, 1246, 1284, 1291, 1296, 1312, 1336, 1361, 1386, 1387, 1402, 1412, 1429, 1447, 1466, 1494, 1501, 1558, 1610, 1612, 1757, 3030, 3055, 3057, 3077, 3083, 3114, 3142, 3210, 3221, 3540, 3582, 3721
Zero-point energy: 156.0 kcal/mol
Entropy at 298.15 K (vibrations below 60 cm^-1 counted as 60): 628.7 J/(mol K)
Rotational constants (GHz): 0.373, 0.165, 0.140

35
C[C@@]12S[C@@H]([C@@H](c3cncnn3)C(F)(F)F)N[C@@H]1OS[C@@H]2C(N)=O
C -0.5267 -0.1412 -2.2446
C 0.3301 0.7986 -1.4105
S -0.5007 1.1952 0.1796
C 0.6505 0.1901 1.1768
C -0.1408 -0.6542 2.1891
C -1.1265 -1.6025 1.5621
C -0.7777 -2.6896 0.7516
N -1.7126 -3.4427 0.1963
C -2.9673 -3.0833 0.4872
N -3.3489 -2.0862 1.2768
N -2.4024 -1.3298 1.8239
C 0.7850 -1.3523 3.1680
F 0.1014 -2.0460 4.0755
F 1.5459 -0.4688 3.8206
F 1.6225 -2.2133 2.5610
N 1.3799 -0.6152 0.2059
C 1.6437 0.1467 -0.9566
O 2.5521 1.2269 -0.6604
S 2.5014 2.2598 -1.9625
C 0.7067 2.0791 -2.2019
C -0.1954 3.2568 -1.8417
N 0.4002 4.3700 -1.3735
O -1.3934 3.1466 -2.0280
H -0.7186 -1.0617 -1.6957
H -1.4757 0.3369 -2.4777
H -0.0153 -0.3840 -3.1785
H 1.3048 0.8673 1.7278
H -0.7307 0.0315 2.8007
H 0.2534 -2.9405 0.5554
H -3.7656 -3.6634 0.0475
H 2.2232 -1.0171 0.5957
H 2.0805 -0.4702 -1.7460
H 0.5386 1.8972 -3.2630
H 1.3698 4.3469 -1.1129
H -0.1914 5.1127 -1.0478